## Computed bonds broken and formed (gas phase, 298.15 K, bond dissociation enthalpies in kJ/mol, machine-learned potential, ±3 kJ/mol)

O=C(Nc1ccc(Cl)cc1)NC1CCC1 + hydrogen chloride, Cl → O=C(Nc1ccc(Cl)c(Cl)c1)NC1CCC1 + hydrogen, [H][H]: ΔH 72.9 kJ/mol
  broken: C-H in O=C(Nc1ccc(Cl)cc1)NC1CCC1 477.8, Cl-H in hydrogen chloride, Cl 431.1
  formed: C-Cl in O=C(Nc1ccc(Cl)c(Cl)c1)NC1CCC1 400.6, H-H in hydrogen, [H][H] 435.4